# Computed electron affinities of radicals (isolated molecules, 298.15 K, ±0.02 eV)

radical,anion,electron affinity (eV)
[CH2]S(=O)(=O)c1cc(F)nc(C#N)c1,[CH2-]S(=O)(=O)c1cc(F)nc(C#N)c1,3.279
[CH2]S(=O)(=O)c1cc(F)nc(C=O)c1,[CH2-]S(=O)(=O)c1cc(F)nc(C=O)c1,3.075
[CH2]S(=O)(=O)c1cc(N)nc(C2CC2)c1,[CH2-]S(=O)(=O)c1cc(N)nc(C2CC2)c1,2.532
CS(=O)(=O)c1cc([NH])nc(C2CC2)c1,CS(=O)(=O)c1cc([NH-])nc(C2CC2)c1,2.547
[CH2]S(=O)(=O)c1cc(O)cc(O)n1,[CH2-]S(=O)(=O)c1cc(O)cc(O)n1,2.540
CS(=O)(=O)c1cc([O])cc(O)n1,CS(=O)(=O)c1cc([O-])cc(O)n1,3.717
CS(=O)(=O)c1cc(O)cc([O])n1,CS(=O)(=O)c1cc(O)cc([O-])n1,3.500
CSc1cc(C([NH])=O)cc(C(C)C)n1,CSc1cc(C([NH-])=O)cc(C(C)C)n1,3.352